Bond dissociation enthalpies, calculated (isolated molecules, 298.15 K, some bonds left out, from a machine-learned potential, ±0.02 eV)

**C=CC(OC#N)C(C)=O**

| bond | radicals formed | bond dissociation enthalpy (eV) |
| --- | --- | --- |
| C-C | vinyl radical, [CH]=C + CC(=O)[CH]OC#N | 4.050 |
| C-O | C=C[CH]C(C)=O + N#C[O] | 1.949 |
| C-O | C=CC([O])C(C)=O + [C]#N | 4.605 |
| C-C | C=C[CH]OC#N + acetyl radical, C[C]=O | 2.912 |
| C-C | C=CC([C]=O)OC#N + methyl radical, [CH3] | 3.773 |
| C-H | [CH]=CC(OC#N)C(C)=O + hydrogen atom, [H] | 4.872 |
| C-H | C=[C]C(OC#N)C(C)=O + hydrogen atom, [H] | 4.785 |
| C-H | C=C[C](OC#N)C(C)=O + hydrogen atom, [H] | 3.524 |
| C-H | [CH2]C(=O)C(C=C)OC#N + hydrogen atom, [H] | 4.180 |

**COC(=O)c1cocc1[N+](=O)[O-]**

| bond | radicals formed | bond dissociation enthalpy (eV) |
| --- | --- | --- |
| C-O | methyl radical, [CH3] + [O]C(=O)c1cocc1[N+](=O)[O-] | 3.855 |
| C-O | methoxy radical, C[O] + O=[C]c1cocc1[N+](=O)[O-] | 4.355 |
| C-C | CO[C]=O + O=[N+]([O-])c1[c]coc1 | 4.826 |
| C-H | [CH2]OC(=O)c1cocc1[N+](=O)[O-] + hydrogen atom, [H] | 4.329 |
| C-H | COC(=O)c1[c]occ1[N+](=O)[O-] + hydrogen atom, [H] | 5.293 |
| C-H | COC(=O)c1co[c]c1[N+](=O)[O-] + hydrogen atom, [H] | 5.317 |
| C-N | COC(=O)c1[c]coc1 + O=[N+][O-] | 3.141 |

**Cc1nnoc1C=NO**

| bond | radicals formed | bond dissociation enthalpy (eV) |
| --- | --- | --- |
| C-C | methyl radical, [CH3] + ON=Cc1[c]nno1 | 4.975 |
| N-O | Cc1nnoc1C=[N] + hydroxyl radical, [OH] | 2.780 |
| C-H | [CH2]c1nnoc1C=NO + hydrogen atom, [H] | 4.006 |
| O-H | Cc1nnoc1C=N[O] + hydrogen atom, [H] | 3.708 |

**C=CCNC(=O)Nc1cccs1**

| bond | radicals formed | bond dissociation enthalpy (eV) |
| --- | --- | --- |
| C-C | vinyl radical, [CH]=C + [CH2]NC(=O)Nc1cccs1 | 4.086 |
| C-N | allyl radical, [CH2]C=C + [NH]C(=O)Nc1cccs1 | 3.167 |
| C-N | C=CC[NH] + O=[C]Nc1cccs1 | 4.136 |
| C-N | C=CCN[C]=O + [NH]c1cccs1 | 3.141 |
| C-N | C=CCNC([NH])=O + [c]1cccs1 | 4.643 |
| C-H | [CH]=CCNC(=O)Nc1cccs1 + hydrogen atom, [H] | 4.808 |
| C-H | C=[C]CNC(=O)Nc1cccs1 + hydrogen atom, [H] | 4.730 |
| C-H | C=C[CH]NC(=O)Nc1cccs1 + hydrogen atom, [H] | 3.377 |
| N-H | C=CC[N]C(=O)Nc1cccs1 + hydrogen atom, [H] | 4.341 |
| N-H | C=CCNC(=O)[N]c1cccs1 + hydrogen atom, [H] | 3.430 |
| C-H | C=CCNC(=O)Nc1[c]ccs1 + hydrogen atom, [H] | 5.033 |
| C-H | C=CCNC(=O)Nc1c[c]cs1 + hydrogen atom, [H] | 4.992 |
| C-H | C=CCNC(=O)Nc1cc[c]s1 + hydrogen atom, [H] | 5.096 |